# Bond dissociation enthalpy by substituent (calculated, isolated molecules, 298.15 K, from a machine-learned potential, ±0.02 eV)

substituent	molecule	product	bond dissociation enthalpy (eV)
chloro	NC(Cl)C(=O)OCC(=O)O	[NH2] + O=C(O)COC(=O)[CH]Cl	3.616
acetoxy	CC(=O)OC(N)C(=O)OCC(=O)O	CC(=O)O[CH]C(=O)OCC(=O)O + [NH2]	3.778
carboxy	NC(C(=O)O)C(=O)OCC(=O)O	[NH2] + O=C(O)[CH]C(=O)OCC(=O)O	3.499
fluoro	NC(F)C(=O)OCC(=O)O	[NH2] + O=C(O)COC(=O)[CH]F	3.849
bromo	NC(Br)C(=O)OCC(=O)O	[NH2] + O=C(O)COC(=O)[CH]Br	3.692
ethyl	CCC(N)C(=O)OCC(=O)O	CC[CH]C(=O)OCC(=O)O + [NH2]	3.449
aminomethyl	NCC(N)C(=O)OCC(=O)O	NC[CH]C(=O)OCC(=O)O + [NH2]	3.519
carbamoyl	NC(=O)C(N)C(=O)OCC(=O)O	NC(=O)[CH]C(=O)OCC(=O)O + [NH2]	3.555
mercapto	NC(S)C(=O)OCC(=O)O	[NH2] + O=C(O)COC(=O)[CH]S	3.118
methoxycarbonyl	COC(=O)C(N)C(=O)OCC(=O)O	COC(=O)[CH]C(=O)OCC(=O)O + [NH2]	3.577
acetyl	CC(=O)C(N)C(=O)OCC(=O)O	CC(=O)[CH]C(=O)OCC(=O)O + [NH2]	3.469
hydroxymethyl	NC(CO)C(=O)OCC(=O)O	[NH2] + O=C(O)COC(=O)[CH]CO	3.587